Calculated isomers (isolated molecules, 298.15 K, ±1.3 kJ/mol)

C6H8S:

| isomer | ΔH relative to the lowest isomer listed (kJ/mol) |
| --- | --- |
| C=C/C=C/C=C/S | 0 |
| C#C[C@H]1CCSC1 | 24 |
| C=C(C)C=C=CS | 59 |
| C=CCCC#CS | 93 |
| C#CC/C=C\SC | 96 |
| C#CC[C@H]1C[C@@H]1S | 116 |
| C#C[C@H]1C[C@@H]1SC | 119 |
| C=C(C)C1=C[C@H]1S | 129 |

C3H7O2P:

| isomer | ΔH relative to the lowest isomer listed (kJ/mol) |
| --- | --- |
| C[P@H]OC(C)=O | 0 |
| O=C(O)CCP | 39 |
| CC(=O)OCP | 80 |
| COC(=O)CP | 80 |
| COC(=O)[P@H]C | 81 |
| CO[P@H]CC=O | 117 |
| O=C[P@H]CCO | 150 |
| OC[P@H][C@@H]1CO1 | 247 |